# Enthalpies of isomers of C15H19N (calculated, gas phase, 298.15 K, ±1.1 kJ/mol)

isomer,ΔH relative to the lowest isomer listed (kJ/mol)
CN(C)[C@H]1C=C[C@@H](Cc2ccccc2)C=C1,0
CN(C)[C@H]1C=C[C@H](Cc2ccccc2)C=C1,4